Computed electron affinities of radicals (isolated molecules, 298.15 K, ±0.02 eV):

radical: anion | electron affinity (eV)
CSCN(C)C(=O)CC[NH]: CSCN(C)C(=O)CC[NH-] | 1.368
CSCN(C)C(=O)[CH]CN: CSCN(C)C(=O)[CH-]CN | 1.927
CC(C)(C)C1CCC([S])C1: CC(C)(C)C1CCC([S-])C1 | 2.135
C=CC([O])COC: C=CC([O-])COC | 2.162
O=C[C](CS)c1cccs1: O=C[C-](CS)c1cccs1 | 2.198
O=CC(C[S])c1cccs1: O=CC(C[S-])c1cccs1 | 2.535